Bond lengths and angles, calculated (gas phase, atoms numbered as in the SMILES, hydrogens last):

COC(=O)N1C[C@H]1C(C)C:

bond	length (Å)
C1-O2	1.430
O2-C3	1.342
C3=O4	1.205
C3-N5	1.389
N5-C6	1.454
C6-C7	1.489
C7-C8	1.503
C8-C9	1.523
C8-C10	1.523
C7-N5	1.459
C1-H11	1.087
C1-H12	1.084
C1-H13	1.087
C6-H14	1.081
C6-H15	1.081
C7-H16	1.087
C8-H17	1.093
C9-H18	1.089
C9-H19	1.089
C9-H20	1.092
C10-H21	1.090
C10-H22	1.089
C10-H23	1.092

angle	value (degrees)
C1-O2-C3	113.9
O2-C3-O4	124.4
O2-C3-N5	110.0
O4-C3-N5	125.6
C3-N5-C6	117.8
C3-N5-C7	119.6
C6-N5-C7	61.5
N5-C6-C7	59.4
C6-C7-C8	122.6
C6-C7-N5	59.1
C8-C7-N5	117.0
C7-C8-C9	110.1
C7-C8-C10	110.0
C9-C8-C10	111.7

COC(=O)N1C[C@H]1[C@@H]1CO1:

bond	length (Å)
C1-O2	1.431
O2-C3	1.342
C3=O4	1.204
C3-N5	1.390
N5-C6	1.451
C6-C7	1.492
C7-C8	1.490
C8-C9	1.461
C9-O10	1.433
C7-N5	1.453
O10-C8	1.421
C1-H11	1.087
C1-H12	1.087
C1-H13	1.084
C6-H14	1.081
C6-H15	1.079
C7-H16	1.084
C8-H17	1.085
C9-H18	1.082
C9-H19	1.082

angle	value (degrees)
C1-O2-C3	113.9
O2-C3-O4	124.6
O2-C3-N5	109.9
O4-C3-N5	125.5
C3-N5-C6	118.3
C3-N5-C7	119.0
C6-N5-C7	61.8
N5-C6-C7	59.2
C6-C7-C8	121.5
C6-C7-N5	59.0
C8-C7-N5	116.6
C7-C8-C9	120.9
C7-C8-O10	115.7
C9-C8-O10	59.6

COC(=O)N1C[C@H]1CC(C)=O:

bond	length (Å)
C1-O2	1.432
O2-C3	1.340
C3=O4	1.204
C3-N5	1.393
N5-C6	1.452
C6-C7	1.488
C7-C8	1.506
C8-C9	1.519
C9-C10	1.502
C9=O11	1.211
C7-N5	1.462
C1-H12	1.086
C1-H13	1.087
C1-H14	1.084
C6-H15	1.080
C6-H16	1.081
C7-H17	1.084
C8-H18	1.089
C8-H19	1.090
C10-H20	1.090
C10-H21	1.085
C10-H22	1.091

angle	value (degrees)
C1-O2-C3	114.0
O2-C3-O4	124.8
O2-C3-N5	109.6
O4-C3-N5	125.6
C3-N5-C6	117.9
C3-N5-C7	118.8
C6-N5-C7	61.4
N5-C6-C7	59.6
C6-C7-C8	122.5
C6-C7-N5	59.0
C8-C7-N5	116.6
C7-C8-C9	109.3
C8-C9-C10	116.7
C8-C9-O11	120.4